**Computed tautomeric equilibria (gas phase, 298.15 K, ±0.4 kcal/mol)**

{"tautomer_a": "COC(=O)CC(F)(F)F", "tautomer_b": "COC(O)=CC(F)(F)F", "delta_h_a_to_b_kcal_per_mol": 22.5, "delta_g_a_to_b_kcal_per_mol": 23.1, "b_at_equilibrium": "<1"}